Bonds broken and formed, computed (gas phase, 298.15 K, bond dissociation enthalpies in kJ/mol, ±2 kJ/mol)

C#Cc1cnc(CN)cn1 + hydrogen fluoride, F → C#Cc1cnc(F)cn1 + methylamine, CN; broken C-C in C#Cc1cnc(CN)cn1 387.8, F-H in hydrogen fluoride, F 570.3; formed C-F in C#Cc1cnc(F)cn1 524.1, C-H in methylamine, CN 387.8; ΔH 958.1 - 911.9 = 46.2 kJ/mol

C#Cc1cnc(F)cn1 + hydrogen sulfide, S → Fc1cnc(S)cn1 + acetylene, C#C; broken C-C in C#Cc1cnc(F)cn1 564.0, S-H in hydrogen sulfide, S 380.5; formed C-S in Fc1cnc(S)cn1 357.9, C-H in acetylene, C#C 557.2; ΔH 944.5 - 915.1 = 29.4 kJ/mol

C#Cc1cnc(O)cn1 + hydrogen chloride, Cl → C#Cc1cnc(O)c(Cl)n1 + hydrogen, [H][H]; broken C-H in C#Cc1cnc(O)cn1 451.6, Cl-H in hydrogen chloride, Cl 431.1; formed C-Cl in C#Cc1cnc(O)c(Cl)n1 381.0, H-H in hydrogen, [H][H] 435.4; ΔH 882.7 - 816.4 = 66.3 kJ/mol